## Conformers, calculated (gas phase, atoms numbered as in the SMILES, hydrogens last, ±0.004 eV)

### CO/C(C[C@H]1CO1)=N/CC=O

conformer	shape	relative energy (eV)
1	C1-O2-C3-C4 178°; O2-C3-C4-C5 -117°; C3-C4-C5-C6 -165°; C3-N8-C9-C10 -91°; N8-C9-C10-O11 10°	0.000
2	C1-O2-C3-C4 179°; O2-C3-C4-C5 -64°; C3-C4-C5-C6 92°; C3-N8-C9-C10 -73°; N8-C9-C10-O11 14°	0.001
3	C1-O2-C3-C4 177°; O2-C3-C4-C5 -83°; C3-C4-C5-C6 -144°; C3-N8-C9-C10 -177°; N8-C9-C10-O11 -160°	0.008
4	C1-O2-C3-C4 -179°; O2-C3-C4-C5 89°; C3-C4-C5-C6 -20°; C3-N8-C9-C10 -89°; N8-C9-C10-O11 129°	0.035
5	C1-O2-C3-C4 -178°; O2-C3-C4-C5 -21°; C3-C4-C5-C6 100°; C3-N8-C9-C10 74°; N8-C9-C10-O11 -14°	0.048

### CO/C(C[C@H]1CO1)=N\CC=O

conformer	shape	relative energy (eV)
1	C1-O2-C3-C4 23°; O2-C3-C4-C5 176°; C3-C4-C5-C6 97°; C3-N8-C9-C10 70°; N8-C9-C10-O11 -8°	0.000
2	C1-O2-C3-C4 2°; O2-C3-C4-C5 -88°; C3-C4-C5-C6 -36°; C3-N8-C9-C10 -179°; N8-C9-C10-O11 -164°	0.002
3	C1-O2-C3-C4 -2°; O2-C3-C4-C5 -87°; C3-C4-C5-C6 -34°; C3-N8-C9-C10 -74°; N8-C9-C10-O11 8°	0.006
4	C1-O2-C3-C4 2°; O2-C3-C4-C5 180°; C3-C4-C5-C6 96°; C3-N8-C9-C10 175°; N8-C9-C10-O11 -165°	0.021
5	C1-O2-C3-C4 6°; O2-C3-C4-C5 -90°; C3-C4-C5-C6 -37°; C3-N8-C9-C10 -76°; N8-C9-C10-O11 -163°	0.026

### O=[N+]([O-])COc1occ(Cl)c1OC(F)(F)F

conformer	shape	relative energy (eV)
1	O1-N2-C4-O5 172°; N2-C4-O5-C6 74°; C4-O5-C6-O7 -139°; C9-C11-O12-C13 -96°; C11-O12-C13-F14 175°	0.000
2	O1-N2-C4-O5 4°; N2-C4-O5-C6 -73°; C4-O5-C6-O7 -11°; C9-C11-O12-C13 -96°; C11-O12-C13-F14 -62°	0.004
3	O1-N2-C4-O5 -175°; N2-C4-O5-C6 -72°; C4-O5-C6-O7 -16°; C9-C11-O12-C13 96°; C11-O12-C13-F14 62°	0.005
4	O1-N2-C4-O5 -172°; N2-C4-O5-C6 -74°; C4-O5-C6-O7 147°; C9-C11-O12-C13 -83°; C11-O12-C13-F14 58°	0.044

19
O=[N+]([O-])COc1occ(Cl)c1OC(F)(F)F conformer 1, 0.000 eV
O -3.535 1.090 -1.019
N -2.375 0.879 -1.323
O -1.618 1.638 -1.892
C -1.859 -0.481 -0.903
O -0.603 -0.737 -1.430
C 0.418 -0.066 -0.871
O 1.325 0.396 -1.738
C 2.303 1.024 -1.013
C 2.006 0.960 0.304
Cl 2.890 1.600 1.608
C 0.776 0.231 0.404
O 0.076 -0.039 1.559
C 0.329 -1.256 2.111
F -0.323 -1.314 3.251
F -0.101 -2.244 1.322
F 1.619 -1.454 2.331
H -1.891 -0.474 0.183
H -2.551 -1.204 -1.317
H 3.116 1.451 -1.566

19
O=[N+]([O-])COc1occ(Cl)c1OC(F)(F)F conformer 2, 0.004 eV
O -2.844 -0.687 0.517
N -3.020 -0.487 -0.666
O -4.081 -0.286 -1.229
C -1.817 -0.467 -1.587
O -0.649 -0.787 -0.919
C -0.149 0.142 -0.091
O -0.664 1.381 -0.115
C 0.027 2.127 0.814
C 0.970 1.354 1.396
Cl 2.071 1.804 2.609
C 0.863 0.051 0.803
O 1.573 -1.071 1.144
C 2.670 -1.309 0.379
F 2.350 -1.513 -0.896
F 3.252 -2.390 0.851
F 3.533 -0.299 0.414
H -1.996 -1.236 -2.327
H -1.812 0.525 -2.029
H -0.275 3.148 0.933

19
O=[N+]([O-])COc1occ(Cl)c1OC(F)(F)F conformer 3, 0.005 eV
O -1.818 0.530 -3.542
N -1.079 0.306 -2.600
O -0.675 -0.775 -2.226
C -0.655 1.543 -1.835
O 0.265 1.247 -0.845
C -0.195 0.599 0.237
O -1.519 0.563 0.458
C -1.713 -0.115 1.642
C -0.516 -0.485 2.147
Cl -0.223 -1.329 3.593
C 0.484 -0.026 1.226
O 1.844 -0.120 1.369
C 2.415 -1.195 0.760
F 2.241 -1.168 -0.556
F 3.704 -1.153 1.024
F 1.917 -2.342 1.207
H -0.170 2.187 -2.556
H -1.578 1.978 -1.463
H -2.727 -0.245 1.961

19
O=[N+]([O-])COc1occ(Cl)c1OC(F)(F)F conformer 4, 0.044 eV
O -0.764 1.341 3.204
N 0.033 1.174 2.299
O 0.487 2.019 1.556
C 0.461 -0.265 2.106
O 1.494 -0.374 1.192
C 1.208 -0.202 -0.110
O 2.213 0.351 -0.798
C 1.854 0.358 -2.117
C 0.624 -0.184 -2.260
Cl -0.211 -0.441 -3.719
C 0.187 -0.546 -0.939
O -0.952 -1.242 -0.595
C -2.101 -0.516 -0.510
F -2.397 0.111 -1.636
F -2.028 0.407 0.452
F -3.066 -1.358 -0.212
H -0.440 -0.802 1.828
H 0.834 -0.594 3.068
H 2.563 0.764 -2.811

### CC#C[C@H]1CC[C@H](P(C)C)C1

conformer	shape	relative energy (eV)
1	C6-C7-P8-C9 174°	0.000
2	C6-C7-P8-C9 72°	0.000
3	C6-C7-P8-C9 66°	0.002
4	C6-C7-P8-C9 73°	0.028
5	C6-C7-P8-C9 72°	0.031